# Bond lengths and angles of CS[C@@H]1C[C@@H](C(C)(C)C)CC[C@H]1C(C)=O, calculated (isolated molecules, atoms numbered as in the SMILES, hydrogens last)

bond: length (Å)
- C1-S2: 1.800
- S2-C3: 1.821
- C3-C4: 1.530
- C4-C5: 1.530
- C5-C6: 1.549
- C6-C7: 1.529
- C6-C8: 1.531
- C6-C9: 1.531
- C5-C10: 1.531
- C10-C11: 1.526
- C11-C12: 1.533
- C12-C13: 1.524
- C13-C14: 1.510
- C13=O15: 1.212
- C12-C3: 1.528

angle: value (degrees)
- C1-S2-C3: 99.6
- S2-C3-C4: 113.4
- S2-C3-C12: 107.6
- C4-C3-C12: 111.7
- C3-C4-C5: 113.3
- C4-C5-C6: 113.4
- C4-C5-C10: 108.6
- C6-C5-C10: 114.2
- C5-C6-C7: 112.4
- C5-C6-C8: 109.5
- C5-C6-C9: 109.6
- C7-C6-C8: 108.8
- C7-C6-C9: 108.8
- C8-C6-C9: 107.6